Isomers of C6H7FO4, computed (isolated molecules, 298.15 K, machine-learned potential, ±0.5 kcal/mol)

isomer	ΔH relative to the lowest isomer listed (kcal/mol)
CC(=O)O[C@@H]1C[C@@H](F)C(=O)O1	0.0
COC(=O)C(=O)CCC(=O)F	4.7
COC(=O)COC(=O)/C=C/F	20.6